Reaction thermochemistry, calculated (isolated molecules, 298.15 K, from a machine-learned potential, ±0.6 kcal/mol)

| reaction | type | reaction enthalpy (kcal/mol) | Gibbs energy of reaction (kcal/mol) |
| --- | --- | --- | --- |
| Fc1cscc1F + O[N+](=O)[O-] -> O=[N+]([O-])c1scc(F)c1F + O | nitration of the aromatic ring with nitric acid | -21.1 | -20.3 |
| Fc1cscc1F + ClCl -> Fc1csc(Cl)c1F + Cl | chlorination of the aromatic ring | -23.2 | -23.3 |
| CSc1ncc(O)cn1 + OO -> CS(=O)c1ncc(O)cn1 + O | oxidation of the sulfur atom with hydrogen peroxide | -44.3 | -43.0 |
| CSc1ncc(O)cn1 + ClCl -> CSc1ncc(O)c(Cl)n1 + Cl | chlorination of the aromatic ring | -32.7 | -32.0 |
| CN(C)C=CCC(N)=O + Br -> CN(C)C(Br)CCC(N)=O | addition of hydrogen bromide to the C=C bond | -19.9 | -8.8 |
| CN(C)C=CCC(N)=O + O -> CN(C)CC(O)CC(N)=O | addition of water to the C=C bond | -9.6 | 2.9 |